Computed reaction enthalpies from bond strengths (gas phase, 298.15 K, bond dissociation enthalpies in kJ/mol, from a machine-learned potential, ±2 kJ/mol)

COC(O)(Cc1ccncc1)c1ccc(F)cc1 + OO (hydrogen peroxide) → Oc1ccc(F)cc1 + COC(O)(O)Cc1ccncc1; broken C-C in COC(O)(Cc1ccncc1)c1ccc(F)cc1 430, O-O in OO (hydrogen peroxide) 210; formed C-O in Oc1ccc(F)cc1 465, C-O in COC(O)(O)Cc1ccncc1 435; ΔH 640 - 900 = -260 kJ/mol

Cc1nc(C#N)c[nH]1 + O (water) → Cc1nc(O)c[nH]1 + C#N (hydrogen cyanide); broken C-C in Cc1nc(C#N)c[nH]1 581, O-H in O (water) 496; formed C-O in Cc1nc(O)c[nH]1 490, C-H in C#N (hydrogen cyanide) 528; ΔH 1077 - 1018 = 59 kJ/mol

N#CCC(O)C(O)CF + BrBr (bromine) → N#CCC(O)C(O)Br + FCBr; broken C-C in N#CCC(O)C(O)CF 374, Br-Br in BrBr (bromine) 192; formed C-Br in N#CCC(O)C(O)Br 292, C-Br in FCBr 292; ΔH 566 - 584 = -18 kJ/mol